**Computed proton affinities (gas phase, 298.15 K, ±0.5 kcal/mol)**

**C#CC1CCC1CO**

ion formed: atom, proton affinity (kcal/mol)
C#CC1CCC1C[OH2+]: O, 197.7

**C#CC1CCC1SC**

C#CC1CCC1[SH+]C: S, 206.0

**C#CCC1CCC1SC**

C#CCC1CCC1[SH+]C: S, 208.1